**Enthalpies of homolysis, calculated (isolated molecules, 298.15 K, some bonds left out, ±0.7 kcal/mol)**

**CC(=O)C(=O)OCc1ccccc1**

{"bond": "C-C", "radicals_formed": "methyl radical, [CH3] + O=[C]C(=O)OCc1ccccc1", "enthalpy_of_homolysis_kcal_per_mol": 85.8}
{"bond": "C-C", "radicals_formed": "acetyl radical, C[C]=O + O=[C]OCc1ccccc1", "enthalpy_of_homolysis_kcal_per_mol": 79.4}
{"bond": "C-O", "radicals_formed": "CC(=O)[C]=O + [O]Cc1ccccc1", "enthalpy_of_homolysis_kcal_per_mol": 96.7}
{"bond": "C-C", "radicals_formed": "[CH2]OC(=O)C(C)=O + phenyl radical, [c]1ccccc1", "enthalpy_of_homolysis_kcal_per_mol": 101.8}
{"bond": "C-H", "radicals_formed": "[CH2]C(=O)C(=O)OCc1ccccc1 + hydrogen atom, [H]", "enthalpy_of_homolysis_kcal_per_mol": 95.1}
{"bond": "C-H", "radicals_formed": "CC(=O)C(=O)O[CH]c1ccccc1 + hydrogen atom, [H]", "enthalpy_of_homolysis_kcal_per_mol": 86.1}
{"bond": "C-H", "radicals_formed": "CC(=O)C(=O)OCc1[c]cccc1 + hydrogen atom, [H]", "enthalpy_of_homolysis_kcal_per_mol": 113.1}
{"bond": "C-H", "radicals_formed": "CC(=O)C(=O)OCc1c[c]ccc1 + hydrogen atom, [H]", "enthalpy_of_homolysis_kcal_per_mol": 112.8}
{"bond": "C-H", "radicals_formed": "CC(=O)C(=O)OCc1cc[c]cc1 + hydrogen atom, [H]", "enthalpy_of_homolysis_kcal_per_mol": 112.8}

**CC(=O)C(C)(C)C1CCC(N(C)CS(N)(=O)=O)CC([Si](C)(C)C)C1**

{"bond": "C-C", "radicals_formed": "methyl radical, [CH3] + CN(CS(N)(=O)=O)C1CCC(C(C)(C)[C]=O)CC([Si](C)(C)C)C1", "enthalpy_of_homolysis_kcal_per_mol": 84.0}
{"bond": "C-C", "radicals_formed": "acetyl radical, C[C]=O + C[C](C)C1CCC(N(C)CS(N)(=O)=O)CC([Si](C)(C)C)C1", "enthalpy_of_homolysis_kcal_per_mol": 80.3}
{"bond": "C-C", "radicals_formed": "C[C](C(C)=O)C1CCC(N(C)CS(N)(=O)=O)CC([Si](C)(C)C)C1 + methyl radical, [CH3]", "enthalpy_of_homolysis_kcal_per_mol": 78.3}
{"bond": "C-C", "radicals_formed": "C[C](C)C(C)=O + CN(CS(N)(=O)=O)C1CC[CH]CC([Si](C)(C)C)C1", "enthalpy_of_homolysis_kcal_per_mol": 72.7}
{"bond": "C-N", "radicals_formed": "CC(=O)C(C)(C)C1CC[CH]CC([Si](C)(C)C)C1 + C[N]CS(N)(=O)=O", "enthalpy_of_homolysis_kcal_per_mol": 77.3}
{"bond": "C-N", "radicals_formed": "CC(=O)C(C)(C)C1CCC([N]CS(N)(=O)=O)CC([Si](C)(C)C)C1 + methyl radical, [CH3]", "enthalpy_of_homolysis_kcal_per_mol": 80.8}
{"bond": "C-N", "radicals_formed": "C[N]C1CCC(C(C)(C)C(C)=O)CC([Si](C)(C)C)C1 + [CH2]S(N)(=O)=O", "enthalpy_of_homolysis_kcal_per_mol": 81.1}
{"bond": "C-S", "radicals_formed": "[CH2]N(C)C1CCC(C(C)(C)C(C)=O)CC([Si](C)(C)C)C1 + N[S](=O)=O", "enthalpy_of_homolysis_kcal_per_mol": 66.5}
{"bond": "N-S", "radicals_formed": "CC(=O)C(C)(C)C1CCC(N(C)C[S](=O)=O)CC([Si](C)(C)C)C1 + amino radical, [NH2]", "enthalpy_of_homolysis_kcal_per_mol": 69.2}
{"bond": "C-Si", "radicals_formed": "CC(=O)C(C)(C)C1C[CH]CC(N(C)CS(N)(=O)=O)CC1 + C[Si](C)C", "enthalpy_of_homolysis_kcal_per_mol": 86.7}
{"bond": "C-Si", "radicals_formed": "CC(=O)C(C)(C)C1CCC(N(C)CS(N)(=O)=O)CC([Si](C)C)C1 + methyl radical, [CH3]", "enthalpy_of_homolysis_kcal_per_mol": 94.5}
{"bond": "C-H", "radicals_formed": "[CH2]C(=O)C(C)(C)C1CCC(N(C)CS(N)(=O)=O)CC([Si](C)(C)C)C1 + hydrogen atom, [H]", "enthalpy_of_homolysis_kcal_per_mol": 98.0}
{"bond": "C-H", "radicals_formed": "[CH2]C(C)(C(C)=O)C1CCC(N(C)CS(N)(=O)=O)CC([Si](C)(C)C)C1 + hydrogen atom, [H]", "enthalpy_of_homolysis_kcal_per_mol": 101.5}
{"bond": "C-H", "radicals_formed": "CC(=O)C(C)(C)[C]1CCC(N(C)CS(N)(=O)=O)CC([Si](C)(C)C)C1 + hydrogen atom, [H]", "enthalpy_of_homolysis_kcal_per_mol": 95.8}
{"bond": "C-H", "radicals_formed": "CC(=O)C(C)(C)C1[CH]CC(N(C)CS(N)(=O)=O)CC([Si](C)(C)C)C1 + hydrogen atom, [H]", "enthalpy_of_homolysis_kcal_per_mol": 98.1}
{"bond": "C-H", "radicals_formed": "CC(=O)C(C)(C)C1C[CH]C(N(C)CS(N)(=O)=O)CC([Si](C)(C)C)C1 + hydrogen atom, [H]", "enthalpy_of_homolysis_kcal_per_mol": 99.4}
{"bond": "C-H", "radicals_formed": "CC(=O)C(C)(C)C1CC[C](N(C)CS(N)(=O)=O)CC([Si](C)(C)C)C1 + hydrogen atom, [H]", "enthalpy_of_homolysis_kcal_per_mol": 91.7}
{"bond": "C-H", "radicals_formed": "[CH2]N(CS(N)(=O)=O)C1CCC(C(C)(C)C(C)=O)CC([Si](C)(C)C)C1 + hydrogen atom, [H]", "enthalpy_of_homolysis_kcal_per_mol": 91.8}
{"bond": "C-H", "radicals_formed": "CC(=O)C(C)(C)C1CCC(N(C)[CH]S(N)(=O)=O)CC([Si](C)(C)C)C1 + hydrogen atom, [H]", "enthalpy_of_homolysis_kcal_per_mol": 90.1}
{"bond": "N-H", "radicals_formed": "CC(=O)C(C)(C)C1CCC(N(C)CS([NH])(=O)=O)CC([Si](C)(C)C)C1 + hydrogen atom, [H]", "enthalpy_of_homolysis_kcal_per_mol": 108.4}
{"bond": "C-H", "radicals_formed": "CC(=O)C(C)(C)C1CCC(N(C)CS(N)(=O)=O)[CH]C([Si](C)(C)C)C1 + hydrogen atom, [H]", "enthalpy_of_homolysis_kcal_per_mol": 94.0}
{"bond": "C-H", "radicals_formed": "CC(=O)C(C)(C)C1CCC(N(C)CS(N)(=O)=O)C[C]([Si](C)(C)C)C1 + hydrogen atom, [H]", "enthalpy_of_homolysis_kcal_per_mol": 94.4}
{"bond": "C-H", "radicals_formed": "[CH2][Si](C)(C)C1CC(N(C)CS(N)(=O)=O)CCC(C(C)(C)C(C)=O)C1 + hydrogen atom, [H]", "enthalpy_of_homolysis_kcal_per_mol": 102.0}
{"bond": "C-H", "radicals_formed": "CC(=O)C(C)(C)C1[CH]C([Si](C)(C)C)CC(N(C)CS(N)(=O)=O)CC1 + hydrogen atom, [H]", "enthalpy_of_homolysis_kcal_per_mol": 96.0}

**CC(=O)C(C)(C)c1ccncc1**

{"bond": "C-C", "radicals_formed": "methyl radical, [CH3] + CC(C)([C]=O)c1ccncc1", "enthalpy_of_homolysis_kcal_per_mol": 84.7}
{"bond": "C-C", "radicals_formed": "acetyl radical, C[C]=O + C[C](C)c1ccncc1", "enthalpy_of_homolysis_kcal_per_mol": 69.3}
{"bond": "C-C", "radicals_formed": "C[C](C(C)=O)c1ccncc1 + methyl radical, [CH3]", "enthalpy_of_homolysis_kcal_per_mol": 75.4}
{"bond": "C-C", "radicals_formed": "C[C](C)C(C)=O + [c]1ccncc1", "enthalpy_of_homolysis_kcal_per_mol": 89.8}
{"bond": "C-H", "radicals_formed": "[CH2]C(=O)C(C)(C)c1ccncc1 + hydrogen atom, [H]", "enthalpy_of_homolysis_kcal_per_mol": 96.1}
{"bond": "C-H", "radicals_formed": "[CH2]C(C)(C(C)=O)c1ccncc1 + hydrogen atom, [H]", "enthalpy_of_homolysis_kcal_per_mol": 101.4}
{"bond": "C-H", "radicals_formed": "CC(=O)C(C)(C)c1[c]cncc1 + hydrogen atom, [H]", "enthalpy_of_homolysis_kcal_per_mol": 112.4}
{"bond": "C-H", "radicals_formed": "CC(=O)C(C)(C)c1c[c]ncc1 + hydrogen atom, [H]", "enthalpy_of_homolysis_kcal_per_mol": 107.1}

**CC(=O)C(C)(Oc1noc(F)n1)C(C#N)C(F)(F)F**

{"bond": "C-C", "radicals_formed": "methyl radical, [CH3] + CC([C]=O)(Oc1noc(F)n1)C(C#N)C(F)(F)F", "enthalpy_of_homolysis_kcal_per_mol": 86.5}
{"bond": "C-C", "radicals_formed": "acetyl radical, C[C]=O + C[C](Oc1noc(F)n1)C(C#N)C(F)(F)F", "enthalpy_of_homolysis_kcal_per_mol": 77.6}
{"bond": "C-C", "radicals_formed": "CC(=O)[C](Oc1noc(F)n1)C(C#N)C(F)(F)F + methyl radical, [CH3]", "enthalpy_of_homolysis_kcal_per_mol": 82.3}
{"bond": "C-O", "radicals_formed": "C[C](C(C)=O)C(C#N)C(F)(F)F + [O]c1noc(F)n1", "enthalpy_of_homolysis_kcal_per_mol": 58.7}
{"bond": "C-O", "radicals_formed": "CC(=O)C(C)([O])C(C#N)C(F)(F)F + Fc1n[c]no1", "enthalpy_of_homolysis_kcal_per_mol": 105.3}
{"bond": "C-F", "radicals_formed": "CC(=O)C(C)(Oc1n[c]on1)C(C#N)C(F)(F)F + fluorine atom, [F]", "enthalpy_of_homolysis_kcal_per_mol": 131.4}
{"bond": "C-C", "radicals_formed": "C[C](Oc1noc(F)n1)C(C)=O + N#C[CH]C(F)(F)F", "enthalpy_of_homolysis_kcal_per_mol": 69.6}
{"bond": "C-C", "radicals_formed": "CC(=O)C(C)([CH]C(F)(F)F)Oc1noc(F)n1 + [C]#N", "enthalpy_of_homolysis_kcal_per_mol": 112.6}
{"bond": "C-F", "radicals_formed": "CC(=O)C(C)(Oc1noc(F)n1)C(C#N)[C](F)F + fluorine atom, [F]", "enthalpy_of_homolysis_kcal_per_mol": 125.2}
{"bond": "C-H", "radicals_formed": "[CH2]C(=O)C(C)(Oc1noc(F)n1)C(C#N)C(F)(F)F + hydrogen atom, [H]", "enthalpy_of_homolysis_kcal_per_mol": 97.0}
{"bond": "C-H", "radicals_formed": "[CH2]C(Oc1noc(F)n1)(C(C)=O)C(C#N)C(F)(F)F + hydrogen atom, [H]", "enthalpy_of_homolysis_kcal_per_mol": 102.5}
{"bond": "C-H", "radicals_formed": "CC(=O)C(C)(Oc1noc(F)n1)[C](C#N)C(F)(F)F + hydrogen atom, [H]", "enthalpy_of_homolysis_kcal_per_mol": 92.9}

**CC(=O)C(C)(n1cncn1)C1(CO)OCCC1O**

{"bond": "C-C", "radicals_formed": "methyl radical, [CH3] + CC([C]=O)(n1cncn1)C1(CO)OCCC1O", "enthalpy_of_homolysis_kcal_per_mol": 85.6}
{"bond": "C-C", "radicals_formed": "acetyl radical, C[C]=O + C[C](n1cncn1)C1(CO)OCCC1O", "enthalpy_of_homolysis_kcal_per_mol": 72.2}
{"bond": "C-C", "radicals_formed": "CC(=O)[C](n1cncn1)C1(CO)OCCC1O + methyl radical, [CH3]", "enthalpy_of_homolysis_kcal_per_mol": 79.4}
{"bond": "C-N", "radicals_formed": "C[C](C(C)=O)C1(CO)OCCC1O + C1=NC=N[N]1", "enthalpy_of_homolysis_kcal_per_mol": 83.8}
{"bond": "C-C", "radicals_formed": "C[C](C(C)=O)n1cncn1 + OC[C]1OCCC1O", "enthalpy_of_homolysis_kcal_per_mol": 70.1}
{"bond": "C-C", "radicals_formed": "CC(=O)C(C)([C]1OCCC1O)n1cncn1 + [CH2]O", "enthalpy_of_homolysis_kcal_per_mol": 79.5}
{"bond": "C-O", "radicals_formed": "[CH2]C1(C(C)(C(C)=O)n2cncn2)OCCC1O + hydroxyl radical, [OH]", "enthalpy_of_homolysis_kcal_per_mol": 95.3}
{"bond": "C-O", "radicals_formed": "CC(=O)C(C)(n1cncn1)C1(CO)[CH]CCO1 + hydroxyl radical, [OH]", "enthalpy_of_homolysis_kcal_per_mol": 95.0}
{"bond": "C-H", "radicals_formed": "[CH2]C(=O)C(C)(n1cncn1)C1(CO)OCCC1O + hydrogen atom, [H]", "enthalpy_of_homolysis_kcal_per_mol": 96.7}
{"bond": "C-H", "radicals_formed": "[CH2]C(C(C)=O)(n1cncn1)C1(CO)OCCC1O + hydrogen atom, [H]", "enthalpy_of_homolysis_kcal_per_mol": 101.3}
{"bond": "C-H", "radicals_formed": "CC(=O)C(C)(n1[c]ncn1)C1(CO)OCCC1O + hydrogen atom, [H]", "enthalpy_of_homolysis_kcal_per_mol": 119.5}
{"bond": "C-H", "radicals_formed": "CC(=O)C(C)(n1cn[c]n1)C1(CO)OCCC1O + hydrogen atom, [H]", "enthalpy_of_homolysis_kcal_per_mol": 119.3}
{"bond": "C-H", "radicals_formed": "CC(=O)C(C)(n1cncn1)C1([CH]O)OCCC1O + hydrogen atom, [H]", "enthalpy_of_homolysis_kcal_per_mol": 94.2}
{"bond": "O-H", "radicals_formed": "CC(=O)C(C)(n1cncn1)C1(C[O])OCCC1O + hydrogen atom, [H]", "enthalpy_of_homolysis_kcal_per_mol": 107.0}
{"bond": "C-H", "radicals_formed": "CC(=O)C(C)(n1cncn1)C1(CO)O[CH]CC1O + hydrogen atom, [H]", "enthalpy_of_homolysis_kcal_per_mol": 95.6}
{"bond": "C-H", "radicals_formed": "CC(=O)C(C)(n1cncn1)C1(CO)OC[CH]C1O + hydrogen atom, [H]", "enthalpy_of_homolysis_kcal_per_mol": 99.7}
{"bond": "C-H", "radicals_formed": "CC(=O)C(C)(n1cncn1)C1(CO)OCC[C]1O + hydrogen atom, [H]", "enthalpy_of_homolysis_kcal_per_mol": 93.3}
{"bond": "O-H", "radicals_formed": "CC(=O)C(C)(n1cncn1)C1(CO)OCCC1[O] + hydrogen atom, [H]", "enthalpy_of_homolysis_kcal_per_mol": 107.8}

**CC(=O)C(F)(F)C1CCC(CNc2ccc(NOP(C)C)o2)CC1**

{"bond": "C-C", "radicals_formed": "methyl radical, [CH3] + CP(C)ONc1ccc(NCC2CCC(C(F)(F)[C]=O)CC2)o1", "enthalpy_of_homolysis_kcal_per_mol": 87.3}
{"bond": "C-C", "radicals_formed": "acetyl radical, C[C]=O + CP(C)ONc1ccc(NCC2CCC([C](F)F)CC2)o1", "enthalpy_of_homolysis_kcal_per_mol": 81.9}
{"bond": "C-F", "radicals_formed": "CC(=O)[C](F)C1CCC(CNc2ccc(NOP(C)C)o2)CC1 + fluorine atom, [F]", "enthalpy_of_homolysis_kcal_per_mol": 108.1}
{"bond": "C-C", "radicals_formed": "CC(=O)[C](F)F + CP(C)ONc1ccc(NCC2CC[CH]CC2)o1", "enthalpy_of_homolysis_kcal_per_mol": 88.0}
{"bond": "C-C", "radicals_formed": "CC(=O)C(F)(F)C1CC[CH]CC1 + [CH2]Nc1ccc(NOP(C)C)o1", "enthalpy_of_homolysis_kcal_per_mol": 80.4}
{"bond": "C-N", "radicals_formed": "[CH2]C1CCC(C(F)(F)C(C)=O)CC1 + CP(C)ONc1ccc([NH])o1", "enthalpy_of_homolysis_kcal_per_mol": 59.1}
{"bond": "C-N", "radicals_formed": "CC(=O)C(F)(F)C1CCC(C[NH])CC1 + CP(C)ONc1cc[c]o1", "enthalpy_of_homolysis_kcal_per_mol": 107.3}
{"bond": "C-N", "radicals_formed": "CC(=O)C(F)(F)C1CCC(CNc2cc[c]o2)CC1 + CP(C)O[NH]", "enthalpy_of_homolysis_kcal_per_mol": 93.6}
{"bond": "N-O", "radicals_formed": "CC(=O)C(F)(F)C1CCC(CNc2ccc([NH])o2)CC1 + CP(C)[O]", "enthalpy_of_homolysis_kcal_per_mol": -5.6}
{"bond": "O-P", "radicals_formed": "CC(=O)C(F)(F)C1CCC(CNc2ccc(N[O])o2)CC1 + C[P]C", "enthalpy_of_homolysis_kcal_per_mol": 55.7}
{"bond": "C-P", "radicals_formed": "C[P]ONc1ccc(NCC2CCC(C(F)(F)C(C)=O)CC2)o1 + methyl radical, [CH3]", "enthalpy_of_homolysis_kcal_per_mol": 72.6}
{"bond": "C-H", "radicals_formed": "[CH2]C(=O)C(F)(F)C1CCC(CNc2ccc(NOP(C)C)o2)CC1 + hydrogen atom, [H]", "enthalpy_of_homolysis_kcal_per_mol": 95.9}
{"bond": "C-H", "radicals_formed": "CC(=O)C(F)(F)[C]1CCC(CNc2ccc(NOP(C)C)o2)CC1 + hydrogen atom, [H]", "enthalpy_of_homolysis_kcal_per_mol": 97.6}
{"bond": "C-H", "radicals_formed": "CC(=O)C(F)(F)C1[CH]CC(CNc2ccc(NOP(C)C)o2)CC1 + hydrogen atom, [H]", "enthalpy_of_homolysis_kcal_per_mol": 100.1}
{"bond": "C-H", "radicals_formed": "CC(=O)C(F)(F)C1C[CH]C(CNc2ccc(NOP(C)C)o2)CC1 + hydrogen atom, [H]", "enthalpy_of_homolysis_kcal_per_mol": 99.1}
{"bond": "C-H", "radicals_formed": "CC(=O)C(F)(F)C1CC[C](CNc2ccc(NOP(C)C)o2)CC1 + hydrogen atom, [H]", "enthalpy_of_homolysis_kcal_per_mol": 98.2}
{"bond": "C-H", "radicals_formed": "CC(=O)C(F)(F)C1CCC([CH]Nc2ccc(NOP(C)C)o2)CC1 + hydrogen atom, [H]", "enthalpy_of_homolysis_kcal_per_mol": 92.2}
{"bond": "N-H", "radicals_formed": "CC(=O)C(F)(F)C1CCC(C[N]c2ccc(NOP(C)C)o2)CC1 + hydrogen atom, [H]", "enthalpy_of_homolysis_kcal_per_mol": 76.7}
{"bond": "C-H", "radicals_formed": "CC(=O)C(F)(F)C1CCC(CNc2[c]cc(NOP(C)C)o2)CC1 + hydrogen atom, [H]", "enthalpy_of_homolysis_kcal_per_mol": 118.3}
{"bond": "C-H", "radicals_formed": "CC(=O)C(F)(F)C1CCC(CNc2c[c]c(NOP(C)C)o2)CC1 + hydrogen atom, [H]", "enthalpy_of_homolysis_kcal_per_mol": 119.8}
{"bond": "N-H", "radicals_formed": "CC(=O)C(F)(F)C1CCC(CNc2ccc([N]OP(C)C)o2)CC1 + hydrogen atom, [H]", "enthalpy_of_homolysis_kcal_per_mol": 71.1}
{"bond": "C-H", "radicals_formed": "[CH2]P(C)ONc1ccc(NCC2CCC(C(F)(F)C(C)=O)CC2)o1 + hydrogen atom, [H]", "enthalpy_of_homolysis_kcal_per_mol": 99.4}